# Conformers of N[C@H](CN[C@@H]1CCc2nnoc21)[C@H]1CNc2ccccc21 (calculated, isolated molecules, atoms numbered as in the SMILES, hydrogens last, from a machine-learned potential, ±0.1 kcal/mol)

| conformer | shape | ΔE (kcal/mol) |
| --- | --- | --- |
| 1 | H22-N1-C2-C3 52°; N1-C2-C3-N4 -60°; C2-C3-N4-C5 166°; C3-N4-C5-C6 -75°; N1-C2-C13-C14 62° | 0.00 |
| 2 | H22-N1-C2-C3 -48°; N1-C2-C3-N4 64°; C2-C3-N4-C5 -175°; C3-N4-C5-C6 -177°; N1-C2-C13-C14 67° | 0.55 |
| 3 | H22-N1-C2-C3 -170°; N1-C2-C3-N4 63°; C2-C3-N4-C5 -174°; C3-N4-C5-C6 -82°; N1-C2-C13-C14 68° | 1.37 |